Calculated positions (Å), relaxed molecules. Atoms in the order of the SMILES, hydrogens last

## CC#C[C@H]1C[C@@H]1OC(F)(F)F

Bonds of each atom but hydrogen, with their lengths:
C1: C2 1.459, H12 1.087, H13 1.089, H14 1.088
C2: C1 1.459, C3 1.207
C3: C2 1.207, C4 1.438
C4: C3 1.438, C5 1.520, C6 1.504, H15 1.080
C5: C4 1.520, C6 1.481, H16 1.078, H17 1.077
C6: C4 1.504, C5 1.481, O7 1.413, H18 1.080
O7: C6 1.413, C8 1.344
C8: O7 1.344, F9 1.336, F10 1.335, F11 1.319
F9: C8 1.336
F10: C8 1.335
F11: C8 1.319

Angles: C1–C2–C3 179°, C2–C3–C4 179°, C3–C4–C5 120°, C3–C4–C6 119°, C5–C4–C6 59°, C4–C5–C6 60°, C4–C6–C5 61°, C4–C6–O7 118°, C5–C6–O7 115°, C6–O7–C8 115°, O7–C8–F9 112°, O7–C8–F10 113°, O7–C8–F11 108°, F9–C8–F10 107°, F9–C8–F11 108°, F10–C8–F11 108°

atom	x (Å)	y (Å)	z (Å)
C1	0.261	2.334	2.883
C2	-0.021	1.632	1.635
C3	-0.269	1.051	0.606
C4	-0.541	0.357	-0.624
C5	0.305	0.639	-1.855
C6	0.461	-0.644	-1.131
O7	-0.024	-1.774	-1.827
C8	-0.370	-2.813	-1.047
F9	0.641	-3.230	-0.279
F10	-1.385	-2.530	-0.228
F11	-0.735	-3.808	-1.833
H12	-0.519	2.139	3.614
H13	0.316	3.409	2.720
H14	1.209	2.005	3.304
H15	-1.573	0.106	-0.818
H16	-0.202	0.595	-2.805
H17	1.096	1.365	-1.765
H18	1.350	-0.832	-0.548

## CC(=O)NCOC(=O)CCF

Bonds of each atom but hydrogen, with their lengths:
C1: C2 1.508, H12 1.087, H13 1.085, H14 1.088
C2: C1 1.508, O3 1.215, N4 1.370
O3: C2 1.215
N4: C2 1.370, C5 1.420, H15 1.003
C5: N4 1.420, O6 1.444, H16 1.085, H17 1.082
O6: C5 1.444, C7 1.338
C7: O6 1.338, O8 1.208, C9 1.507
O8: C7 1.208
C9: C7 1.507, C10 1.508, H18 1.085, H19 1.092
C10: C9 1.508, F11 1.387, H20 1.089, H21 1.088
F11: C10 1.387

Angles: C1–C2–O3 122°, C1–C2–N4 115°, O3–C2–N4 122°, C2–N4–C5 121°, N4–C5–O6 113°, C5–O6–C7 114°, O6–C7–O8 124°, O6–C7–C9 112°, O8–C7–C9 124°, C7–C9–C10 111°, C9–C10–F11 109°

atom	x (Å)	y (Å)	z (Å)
C1	-1.243	-1.472	-3.131
C2	-1.385	-1.654	-1.641
O3	-1.479	-2.750	-1.126
N4	-1.407	-0.495	-0.910
C5	-1.456	-0.515	0.509
O6	-0.147	-0.475	1.117
C7	0.498	0.686	0.953
O8	0.051	1.619	0.330
C9	1.857	0.667	1.604
C10	2.232	2.026	2.138
F11	1.403	2.338	3.205
H12	-1.327	-0.434	-3.444
H13	-2.006	-2.066	-3.624
H14	-0.272	-1.859	-3.433
H15	-1.237	0.386	-1.359
H16	-2.023	0.335	0.874
H17	-1.878	-1.458	0.830
H18	1.884	-0.082	2.389
H19	2.577	0.374	0.837
H20	2.099	2.795	1.379
H21	3.257	2.031	2.502

## CP(C)c1ccc([Si](C)(C)C)cc1

Bonds of each atom but hydrogen, with their lengths:
C1: P2 1.839, H14 1.090, H15 1.091, H16 1.088
P2: C1 1.839, C3 1.838, C4 1.832
C3: P2 1.838, H17 1.090, H18 1.089, H19 1.090
C4: P2 1.832, C5 1.393, C13 1.399
C5: C4 1.393, C6 1.395, H20 1.083
C6: C5 1.395, C7 1.397, H21 1.082
C7: C6 1.397, Si8 1.875, C12 1.402
Si8: C7 1.875, C9 1.867, C10 1.868, C11 1.869
C9: Si8 1.867, H22 1.091, H23 1.091, H24 1.090
C10: Si8 1.868, H25 1.091, H26 1.091, H27 1.090
C11: Si8 1.869, H28 1.090, H29 1.091, H30 1.091
C12: C7 1.402, C13 1.387, H31 1.086
C13: C4 1.399, C12 1.387, H32 1.083

Angles: C1–P2–C3 99°, C1–P2–C4 100°, C3–P2–C4 100°, P2–C4–C5 118°, P2–C4–C13 124°, C5–C4–C13 118°, C4–C5–C6 121°, C5–C6–C7 121°, C6–C7–Si8 122°, C6–C7–C12 117°, Si8–C7–C12 121°, C7–Si8–C9 109°, C7–Si8–C10 109°, C7–Si8–C11 109°, C9–Si8–C10 110°, C9–Si8–C11 110°, C10–Si8–C11 109°, C7–C12–C13 122°, C4–C13–C12 121°

atom	x (Å)	y (Å)	z (Å)
C1	0.484	-1.488	-4.208
P2	-1.169	-1.147	-3.478
C3	-1.470	0.508	-4.219
C4	-0.685	-0.667	-1.778
C5	-1.320	-1.296	-0.709
C6	-0.994	-0.975	0.609
C7	-0.022	-0.015	0.902
Si8	0.439	0.432	2.664
C9	-0.584	-0.586	3.848
C10	0.110	2.251	2.934
C11	2.257	0.085	2.924
C12	0.612	0.611	-0.181
C13	0.290	0.295	-1.493
H14	0.363	-1.696	-5.271
H15	1.173	-0.650	-4.090
H16	0.914	-2.369	-3.735
H17	-0.621	1.181	-4.095
H18	-2.349	0.957	-3.758
H19	-1.669	0.385	-5.284
H20	-2.078	-2.043	-0.910
H21	-1.509	-1.485	1.412
H22	-0.404	-1.654	3.717
H23	-0.332	-0.332	4.879
H24	-1.650	-0.403	3.714
H25	0.699	2.863	2.249
H26	0.368	2.548	3.952
H27	-0.941	2.487	2.769
H28	2.481	-0.970	2.763
H29	2.871	0.664	2.233
H30	2.562	0.344	3.939
H31	1.374	1.363	0.001
H32	0.804	0.802	-2.300

## O=C[C@H](/C=C\c1cccs1)Cc1ccccc1

Bonds of each atom but hydrogen, with their lengths:
O1: C2 1.206
C2: O1 1.206, C3 1.514, H18 1.108
C3: C2 1.514, C4 1.501, C11 1.537, H19 1.090
C4: C3 1.501, C5 1.342, H20 1.086
C5: C4 1.342, C6 1.457, H21 1.085
C6: C5 1.457, C7 1.376, S10 1.727
C7: C6 1.376, C8 1.419, H22 1.081
C8: C7 1.419, C9 1.367, H23 1.079
C9: C8 1.367, S10 1.708, H24 1.076
S10: C6 1.727, C9 1.708
C11: C3 1.537, C12 1.505, H25 1.092, H26 1.092
C12: C11 1.505, C13 1.394, C17 1.395
C13: C12 1.394, C14 1.393, H27 1.082
C14: C13 1.393, C15 1.389, H28 1.081
C15: C14 1.389, C16 1.392, H29 1.080
C16: C15 1.392, C17 1.389, H30 1.080
C17: C12 1.395, C16 1.389, H31 1.083

Angles: O1–C2–C3 124°, C2–C3–C4 108°, C2–C3–C11 110°, C4–C3–C11 110°, C3–C4–C5 127°, C4–C5–C6 127°, C5–C6–C7 131°, C5–C6–S10 119°, C7–C6–S10 110°, C6–C7–C8 113°, C7–C8–C9 113°, C8–C9–S10 111°, C6–S10–C9 92°, C3–C11–C12 112°, C11–C12–C13 121°, C11–C12–C17 120°, C13–C12–C17 119°, C12–C13–C14 121°, C13–C14–C15 120°, C14–C15–C16 120°, C15–C16–C17 120°, C12–C17–C16 121°

atom	x (Å)	y (Å)	z (Å)
O1	-1.133	-2.069	0.089
C2	-0.301	-1.611	0.832
C3	0.673	-0.514	0.456
C4	2.032	-1.127	0.278
C5	2.605	-1.476	-0.884
C6	2.029	-1.374	-2.218
C7	0.725	-1.468	-2.646
C8	0.595	-1.322	-4.051
C9	1.795	-1.128	-4.676
S10	3.088	-1.126	-3.560
C11	0.707	0.554	1.561
C12	-0.636	1.201	1.770
C13	-1.426	0.868	2.869
C14	-2.687	1.435	3.036
C15	-3.172	2.341	2.102
C16	-2.389	2.682	1.003
C17	-1.132	2.115	0.840
H18	-0.188	-2.005	1.861
H19	0.330	-0.078	-0.482
H20	2.606	-1.285	1.186
H21	3.621	-1.853	-0.839
H22	-0.103	-1.677	-1.983
H23	-0.346	-1.371	-4.576
H24	1.984	-0.989	-5.726
H25	1.046	0.093	2.491
H26	1.452	1.303	1.285
H27	-1.052	0.166	3.602
H28	-3.287	1.166	3.894
H29	-4.151	2.780	2.228
H30	-2.758	3.388	0.274
H31	-0.527	2.384	-0.017

## C#CCC[C@H](O)[C@H](O)c1ccc(C)cc1

Bonds of each atom but hydrogen, with their lengths:
C1: C2 1.207, H16 1.062
C2: C1 1.207, C3 1.465
C3: C2 1.465, C4 1.532, H17 1.092, H18 1.092
C4: C3 1.532, C5 1.523, H19 1.089, H20 1.091
C5: C4 1.523, O6 1.425, C7 1.530, H21 1.097
O6: C5 1.425, H22 0.962
C7: C5 1.530, O8 1.413, C9 1.503, H23 1.097
O8: C7 1.413, H24 0.963
C9: C7 1.503, C10 1.394, C15 1.391
C10: C9 1.394, C11 1.388, H25 1.083
C11: C10 1.388, C12 1.395, H26 1.083
C12: C11 1.395, C13 1.503, C14 1.392
C13: C12 1.503, H27 1.089, H28 1.090, H29 1.088
C14: C12 1.392, C15 1.391, H30 1.083
C15: C9 1.391, C14 1.391, H31 1.079

Angles: C1–C2–C3 179°, C2–C3–C4 114°, C3–C4–C5 114°, C4–C5–O6 112°, C4–C5–C7 113°, O6–C5–C7 104°, C5–C7–O8 110°, C5–C7–C9 112°, O8–C7–C9 110°, C7–C9–C10 120°, C7–C9–C15 122°, C10–C9–C15 119°, C9–C10–C11 121°, C10–C11–C12 121°, C11–C12–C13 121°, C11–C12–C14 118°, C13–C12–C14 121°, C12–C14–C15 121°, C9–C15–C14 120°

atom	x (Å)	y (Å)	z (Å)
C1	4.714	-0.850	-2.141
C2	3.720	-1.211	-1.560
C3	2.505	-1.620	-0.852
C4	1.863	-0.505	-0.021
C5	1.433	0.699	-0.848
O6	2.535	1.527	-1.208
C7	0.494	1.641	-0.091
O8	1.147	2.150	1.054
C9	-0.788	0.966	0.310
C10	-1.729	0.642	-0.666
C11	-2.901	-0.021	-0.329
C12	-3.170	-0.374	0.994
C13	-4.427	-1.115	1.355
C14	-2.232	-0.033	1.965
C15	-1.053	0.626	1.633
H16	5.594	-0.549	-2.654
H17	1.784	-1.991	-1.584
H18	2.754	-2.460	-0.201
H19	2.546	-0.171	0.759
H20	0.984	-0.924	0.470
H21	0.912	0.354	-1.750
H22	3.240	0.968	-1.549
H23	0.261	2.461	-0.781
H24	2.008	2.451	0.746
H25	-1.551	0.922	-1.697
H26	-3.623	-0.258	-1.101
H27	-5.240	-0.864	0.675
H28	-4.272	-2.193	1.300
H29	-4.744	-0.878	2.368
H30	-2.428	-0.282	3.001
H31	-0.339	0.892	2.397

## CC(=O)NCC[N+](C)(C)[O-]

Bonds of each atom but hydrogen, with their lengths:
C1: C2 1.508, H11 1.089, H12 1.087, H13 1.087
C2: C1 1.508, O3 1.224, N4 1.350
O3: C2 1.224
N4: C2 1.350, C5 1.441, H14 1.019
C5: N4 1.441, C6 1.513, H15 1.090, H16 1.093
C6: C5 1.513, N7 1.502, H17 1.087, H18 1.091
N7: C6 1.502, C8 1.484, C9 1.483, O10 1.378
C8: N7 1.484, H19 1.083, H20 1.089, H21 1.083
C9: N7 1.483, H22 1.084, H23 1.090, H24 1.084
O10: N7 1.378

Angles: C1–C2–O3 122°, C1–C2–N4 116°, O3–C2–N4 122°, C2–N4–C5 120°, N4–C5–C6 111°, C5–C6–N7 114°, C6–N7–C8 111°, C6–N7–C9 108°, C6–N7–O10 111°, C8–N7–C9 109°, C8–N7–O10 109°, C9–N7–O10 108°

atom	x (Å)	y (Å)	z (Å)
C1	-1.496	-0.914	-3.224
C2	-0.914	0.296	-2.538
O3	-0.703	1.345	-3.132
N4	-0.641	0.147	-1.224
C5	-0.032	1.224	-0.486
C6	-0.151	0.990	1.004
N7	0.443	-0.307	1.475
C8	1.861	-0.435	1.058
C9	0.364	-0.345	2.955
O10	-0.273	-1.375	0.979
H11	-0.789	-1.258	-3.977
H12	-2.407	-0.616	-3.737
H13	-1.711	-1.725	-2.533
H14	-0.717	-0.733	-0.716
H15	-0.542	2.158	-0.722
H16	1.011	1.369	-0.779
H17	-1.195	0.927	1.301
H18	0.341	1.801	1.543
H19	2.234	-1.353	1.496
H20	2.438	0.425	1.396
H21	1.879	-0.519	-0.022
H22	-0.682	-0.243	3.222
H23	0.960	0.457	3.390
H24	0.726	-1.319	3.265